## Calculated electron affinities of radicals (gas phase, 298.15 K, from a machine-learned potential, ±1.9 kJ/mol)

radical: anion, electron affinity (kJ/mol)
COC(=O)[CH]CCS: COC(=O)[CH-]CCS, 185
COC(=O)CCC[S]: COC(=O)CCC[S-], 210
CC(C)(C)C1=C[N]C(C(F)(F)F)=N1: CC(C)(C)c1c[n-]c(C(F)(F)F)n1, 315